**Reaction thermochemistry (calculated, isolated molecules, 298.15 K, from a machine-learned potential, ±3 kJ/mol)**

reaction: type, reaction enthalpy (kJ/mol), Gibbs energy of reaction (kJ/mol)
O=C(O)c1ccc(C(=O)O)s1 + CN ⇌ CNC(=O)c1ccc(C(=O)O)s1 + O: condensation of the acid with methylamine, -27.8, -27.4
O=C(O)c1ccc(C(=O)O)s1 + CO ⇌ COC(=O)c1ccc(C(=O)O)s1 + O: esterification with methanol, -22.7, -19.5
O=C(O)c1ccc(C(=O)O)s1 ⇌ O=C(O)c1cccs1 + O=C=O: loss of carbon dioxide, -23.5, -69.1
O=C(O)c1ccc(C(=O)O)s1 + C ⇌ Cc1ccc(C(=O)O)s1 + O=CO: exchange of groups with methane, 32.8, 20.6
O=C(O)c1ccc(C(=O)O)s1 + ClCl ⇌ O=C(O)c1cc(Cl)c(C(=O)O)s1 + Cl: chlorination of the aromatic ring, -102.7, -102.2
O=C(O)c1ccc(C(=O)O)s1 + O[N+](=O)[O-] ⇌ O=C(O)c1cc([N+](=O)[O-])c(C(=O)O)s1 + O: nitration of the aromatic ring with nitric acid, -89.9, -83.2
O=Cc1ccc(C=O)s1 + [H][H] ⇌ O=Cc1ccc(CO)s1: hydrogenation of the C=O bond, -60.8, -28.1
O=Cc1ccc(C=O)s1 + CO ⇌ COC(O)c1ccc(C=O)s1: addition of methanol to the carbonyl group, -37.6, 13.5
O=Cc1ccc(C=O)s1 + O ⇌ O=Cc1ccc(C(O)O)s1: hydration of the carbonyl group, -16.6, 28.8
O=Cc1ccc(C=O)s1 + ClCl ⇌ O=Cc1cc(Cl)c(C=O)s1 + Cl: chlorination of the aromatic ring, -110.3, -110.2
O=Cc1ccc(C=O)s1 + C#N ⇌ N#CC(O)c1ccc(C=O)s1: addition of hydrogen cyanide to the carbonyl group, -35.8, 8.1
O=Cc1ccc(C=O)s1 + NO ⇌ O=Cc1ccc(C=NO)s1 + O: oxime formation, -57.2, -53.4
O=Cc1ccc(C=O)s1 + O[N+](=O)[O-] ⇌ O=Cc1cc([N+](=O)[O-])c(C=O)s1 + O: nitration of the aromatic ring with nitric acid, -99.3, -95.9
O=Cc1ccc(C=O)s1 + CN ⇌ CN=Cc1ccc(C=O)s1 + O: imine formation with methylamine, -24.5, -21.2